Reaction enthalpies from bond strengths (computed, isolated molecules, 298.15 K, bond dissociation enthalpies in kcal/mol, ±0.6 kcal/mol):

COC(=O)CC(=O)C=CCCN + chlorine, ClCl -> hydrogen chloride, Cl + COC(=O)CC(=O)C=CCC(N)Cl
Broken: H-C in COC(=O)CC(=O)C=CCCN 91.2, Cl-Cl in chlorine, ClCl 57.8
Formed: H-Cl in hydrogen chloride, Cl 103.0, C-Cl in COC(=O)CC(=O)C=CCC(N)Cl 80.5
ΔH = 149.0 - 183.5 = -34.5 kcal/mol

COC(=O)CC(=O)C=CCN + chloromethane, CCl -> methane, C + COC(=O)C(Cl)C(=O)C=CCN
Broken: H-C in COC(=O)CC(=O)C=CCN 92.3, C-Cl in chloromethane, CCl 83.6
Formed: H-C in methane, C 104.7, C-Cl in COC(=O)C(Cl)C(=O)C=CCN 70.9
ΔH = 175.9 - 175.6 = 0.3 kcal/mol

COC(=O)CC(=O)C=CCN(C)C + water, O -> CN(C)CC=CC(=O)O + methyl acetate, COC(C)=O
Broken: C-C in COC(=O)CC(=O)C=CCN(C)C 78.3, O-H in water, O 118.6
Formed: C-O in CN(C)CC=CC(=O)O 108.6, C-H in methyl acetate, COC(C)=O 98.5
ΔH = 196.9 - 207.1 = -10.2 kcal/mol

COC(=O)CC(=O)C=CCNC(C)=O + water, O -> CC(=O)NCC=CC(=O)CC(=O)O + methanol, CO
Broken: C-O in COC(=O)CC(=O)C=CCNC(C)=O 99.9, O-H in water, O 118.6
Formed: C-O in CC(=O)NCC=CC(=O)CC(=O)O 109.1, O-H in methanol, CO 104.7
ΔH = 218.5 - 213.8 = 4.7 kcal/mol

COC(=O)CC(=O)C=CCS + chlorine, ClCl -> COC(=O)CC(=O)Cl + SCC=CCl
Broken: C-C in COC(=O)CC(=O)C=CCS 97.7, Cl-Cl in chlorine, ClCl 57.8
Formed: C-Cl in COC(=O)CC(=O)Cl 83.4, C-Cl in SCC=CCl 95.4
ΔH = 155.5 - 178.8 = -23.3 kcal/mol

COC(=O)CC(=O)C=CCS(C)(=O)=O + hydrogen, [H][H] -> CS(=O)(=O)CC=CC(=O)CC=O + methanol, CO
Broken: C-O in COC(=O)CC(=O)C=CCS(C)(=O)=O 102.3, H-H in hydrogen, [H][H] 104.1
Formed: C-H in CS(=O)(=O)CC=CC(=O)CC=O 89.7, O-H in methanol, CO 104.7
ΔH = 206.4 - 194.4 = 12.0 kcal/mol